Bond dissociation enthalpies, computed (isolated molecules, 298.15 K, ±2 kJ/mol)

Clc1ccc(CCCC2CC2)cc1

bond  radicals formed                                bond dissociation enthalpy (kJ/mol)
C-H   Clc1[c]cc(CCCC2CC2)cc1 + hydrogen atom ([H])   478
C-H   Clc1c[c]c(CCCC2CC2)cc1 + hydrogen atom ([H])   471
C-H   Clc1ccc(CCCC2[CH]C2)cc1 + hydrogen atom ([H])  455
C-H   Clc1ccc(CCC[C]2CC2)cc1 + hydrogen atom ([H])   442
C-C   Clc1cc[c]cc1 + [CH2]CCC1CC1                    434
C-H   Clc1ccc(C[CH]CC2CC2)cc1 + hydrogen atom ([H])  416
C-C   [CH2]CCc1ccc(Cl)cc1 + [CH]1CC1                 413
C-Cl  chlorine atom ([Cl]) + [c]1ccc(CCCC2CC2)cc1    407
C-H   Clc1ccc(CC[CH]C2CC2)cc1 + hydrogen atom ([H])  407
C-H   Clc1ccc([CH]CCC2CC2)cc1 + hydrogen atom ([H])  365
C-C   [CH2]Cc1ccc(Cl)cc1 + [CH2]C1CC1                364
C-C   [CH2]c1ccc(Cl)cc1 + [CH2]CC1CC1                324

C=CCC(N)COC

bond  radicals formed                         bond dissociation enthalpy (kJ/mol)
C-H   [CH]=CCC(N)COC + hydrogen atom ([H])    464
C-H   C=[C]CC(N)COC + hydrogen atom ([H])     450
C-C   vinyl radical ([CH]=C) + [CH2]C(N)COC   421
N-H   C=CCC([NH])COC + hydrogen atom ([H])    421
C-H   C=CCC(N)[CH]OC + hydrogen atom ([H])    403
C-H   [CH2]OCC(N)CC=C + hydrogen atom ([H])   403
C-H   C=CC[C](N)COC + hydrogen atom ([H])     383
C-N   C=CC[CH]COC + amino radical ([NH2])     369
C-O   [CH2]C(N)CC=C + methoxy radical (C[O])  366
C-H   C=C[CH]C(N)COC + hydrogen atom ([H])    363
C-O   C=CCC(N)C[O] + methyl radical ([CH3])   348
C-C   C=CC[CH]N + [CH2]OC                     335
C-C   allyl radical ([CH2]C=C) + COC[CH]N     286

CC#CCN=C(CC(F)F)OC

bond  radicals formed                               bond dissociation enthalpy (kJ/mol)
C-C   methyl radical ([CH3]) + [C]#CCN=C(CC(F)F)OC  525
C-F   CC#CCN=C(C[CH]F)OC + fluorine atom ([F])      507
C-C   [C]#CC + [CH2]N=C(CC(F)F)OC                   470
C-H   CC#CCN=C(C[C](F)F)OC + hydrogen atom ([H])    429
C-H   [CH2]OC(CC(F)F)=NCC#CC + hydrogen atom ([H])  418
C-O   CC#CCN=[C]CC(F)F + methoxy radical (C[O])     408
C-H   CC#CCN=C([CH]C(F)F)OC + hydrogen atom ([H])   405
C-C   CC#CCN=[C]OC + [CH2]C(F)F                     403
C-H   [CH2]C#CCN=C(CC(F)F)OC + hydrogen atom ([H])  381
C-C   [CH2]C(=NCC#CC)OC + F[CH]F                    371
C-H   CC#C[CH]N=C(CC(F)F)OC + hydrogen atom ([H])   338
C-O   CC#CCN=C([O])CC(F)F + methyl radical ([CH3])  307
C-N   [CH2]C#CC + COC(=[N])CC(F)F                   285

Sc1ncsn1

bond  radicals formed                      bond dissociation enthalpy (kJ/mol)
C-H   Sc1n[c]sn1 + hydrogen atom ([H])     473
C-S   sulfanyl radical ([SH]) + [c]1ncsn1  377
S-H   [S]c1ncsn1 + hydrogen atom ([H])     365

CCC(=O)N(C)CF

bond  radicals formed                            bond dissociation enthalpy (kJ/mol)
C-F   [CH2]N(C)C(=O)CC + fluorine atom ([F])     454
C-H   [CH2]CC(=O)N(C)CF + hydrogen atom ([H])    426
C-H   CCC(=O)N(C)[CH]F + hydrogen atom ([H])     412
C-N   CCC(=O)[N]C + [CH2]F                       400
C-H   [CH2]N(CF)C(=O)CC + hydrogen atom ([H])    399
C-H   C[CH]C(=O)N(C)CF + hydrogen atom ([H])     394
C-N   CC[C]=O + C[N]CF                           384
C-N   CCC(=O)[N]CF + methyl radical ([CH3])      383
C-C   methyl radical ([CH3]) + [CH2]C(=O)N(C)CF  364
C-C   ethyl radical ([CH2]C) + CN([C]=O)CF       360

CC1CCCC(Cc2ccccc2)O1

bond  radicals formed                                  bond dissociation enthalpy (kJ/mol)
C-H   CC1CCCC(Cc2cc[c]cc2)O1 + hydrogen atom ([H])     472
C-H   CC1CCCC(Cc2c[c]ccc2)O1 + hydrogen atom ([H])     471
C-H   CC1CCCC(Cc2[c]cccc2)O1 + hydrogen atom ([H])     470
C-C   [CH2]C1CCCC(C)O1 + phenyl radical ([c]1ccccc1)   436
C-H   [CH2]C1CCCC(Cc2ccccc2)O1 + hydrogen atom ([H])   430
C-H   CC1CC[CH]C(Cc2ccccc2)O1 + hydrogen atom ([H])    421
C-H   CC1[CH]CCC(Cc2ccccc2)O1 + hydrogen atom ([H])    421
C-H   CC1C[CH]CC(Cc2ccccc2)O1 + hydrogen atom ([H])    414
C-H   CC1CCC[C](Cc2ccccc2)O1 + hydrogen atom ([H])     398
C-H   C[C]1CCCC(Cc2ccccc2)O1 + hydrogen atom ([H])     398
C-H   CC1CCCC([CH]c2ccccc2)O1 + hydrogen atom ([H])    379
C-C   methyl radical ([CH3]) + [CH]1CCCC(Cc2ccccc2)O1  372
C-C   CC1CCC[CH]O1 + benzyl radical ([CH2]c1ccccc1)    321

C=CC(COC(N)(N)C1CC1)Sc1ccnnc1CCC(N)=O

bond  radicals formed                                                 bond dissociation enthalpy (kJ/mol)
N-H   C=CC(COC(N)(N)C1CC1)Sc1ccnnc1CCC([NH])=O + hydrogen atom ([H])  475
C-H   C=CC(COC(N)(N)C1CC1)Sc1[c]cnnc1CCC(N)=O + hydrogen atom ([H])   471
C-H   [CH]=CC(COC(N)(N)C1CC1)Sc1ccnnc1CCC(N)=O + hydrogen atom ([H])  467
C-H   C=CC(COC(N)(N)C1[CH]C1)Sc1ccnnc1CCC(N)=O + hydrogen atom ([H])  458
C-H   C=CC(COC(N)(N)C1CC1)Sc1c[c]nnc1CCC(N)=O + hydrogen atom ([H])   456
C-H   C=CC(COC(N)(N)[C]1CC1)Sc1ccnnc1CCC(N)=O + hydrogen atom ([H])   452
C-H   C=[C]C(COC(N)(N)C1CC1)Sc1ccnnc1CCC(N)=O + hydrogen atom ([H])   451
C-C   C=CC(COC(N)(N)C1CC1)Sc1[c]nncc1 + [CH2]CC(N)=O                  439
C-N   C=CC(COC(N)(N)C1CC1)Sc1ccnnc1CC[C]=O + amino radical ([NH2])    428
N-H   C=CC(COC([NH])(N)C1CC1)Sc1ccnnc1CCC(N)=O + hydrogen atom ([H])  426
C-H   C=CC(COC(N)(N)C1CC1)Sc1ccnnc1C[CH]C(N)=O + hydrogen atom ([H])  405
C-C   C=CC(CO[C](N)N)Sc1ccnnc1CCC(N)=O + [CH]1CC1                     403
C-C   vinyl radical ([CH]=C) + NC(=O)CCc1nnccc1S[CH]COC(N)(N)C1CC1    398
C-C   [CH2]Cc1nnccc1SC(C=C)COC(N)(N)C1CC1 + N[C]=O                    392
C-H   C=CC([CH]OC(N)(N)C1CC1)Sc1ccnnc1CCC(N)=O + hydrogen atom ([H])  392
C-S   C=CC([S])COC(N)(N)C1CC1 + NC(=O)CCc1[c]ccnn1                    371
C-O   C=CC(C[O])Sc1ccnnc1CCC(N)=O + N[C](N)C1CC1                      370
C-H   C=CC(COC(N)(N)C1CC1)Sc1ccnnc1[CH]CC(N)=O + hydrogen atom ([H])  368
C-N   C=CC(CO[C](N)C1CC1)Sc1ccnnc1CCC(N)=O + amino radical ([NH2])    358
C-O   [CH2]C(C=C)Sc1ccnnc1CCC(N)=O + NC(N)([O])C1CC1                  356
C-H   C=C[C](COC(N)(N)C1CC1)Sc1ccnnc1CCC(N)=O + hydrogen atom ([H])   346
C-C   [CH2]c1nnccc1SC(C=C)COC(N)(N)C1CC1 + [CH2]C(N)=O                341
C-C   C=C[CH]Sc1ccnnc1CCC(N)=O + [CH2]OC(N)(N)C1CC1                   298
C-S   C=C[CH]COC(N)(N)C1CC1 + NC(=O)CCc1nnccc1[S]                     254

CC(CC=O)C(F)F

bond  radicals formed                           bond dissociation enthalpy (kJ/mol)
C-F   CC([CH]F)CC=O + fluorine atom ([F])       509
C-H   [CH2]C(CC=O)C(F)F + hydrogen atom ([H])   429
C-H   CC(CC=O)[C](F)F + hydrogen atom ([H])     426
C-H   C[C](CC=O)C(F)F + hydrogen atom ([H])     414
C-C   C[CH]CC=O + F[CH]F                        397
C-H   CC([CH]C=O)C(F)F + hydrogen atom ([H])    386
C-C   methyl radical ([CH3]) + O=CC[CH]C(F)F    380
C-H   CC(C[C]=O)C(F)F + hydrogen atom ([H])     376
C-C   [CH2]C(C)C(F)F + formyl radical ([CH]=O)  352
C-C   C[CH]C(F)F + [CH2]C=O                     349